# Reaction enthalpies from bond strengths (calculated, isolated molecules, 298.15 K, bond dissociation enthalpies in kJ/mol, ±2 kJ/mol)

c1nc2c(o1)NC2 + hydrogen chloride (Cl) → ClC1Nc2ocnc21 + hydrogen ([H][H])
Broken: C-H in c1nc2c(o1)NC2 396.7, Cl-H in hydrogen chloride (Cl) 431.1
Formed: C-Cl in ClC1Nc2ocnc21 332.2, H-H in hydrogen ([H][H]) 435.4
ΔH = 827.8 - 767.6 = 60.2 kJ/mol

CC(C)c1ccc(CN)nn1 + ammonia (N) → NCN + CC(C)c1cccnn1
Broken: C-C in CC(C)c1ccc(CN)nn1 392.9, N-H in ammonia (N) 448.6
Formed: C-N in NCN 342.5, C-H in CC(C)c1cccnn1 455.6
ΔH = 841.5 - 798.1 = 43.4 kJ/mol

N#CC1C=CC=C1 + hydrogen peroxide (OO) → OC1C=CC=C1 + N#CO
Broken: C-C in N#CC1C=CC=C1 417.4, O-O in hydrogen peroxide (OO) 209.5
Formed: C-O in OC1C=CC=C1 307.0, C-O in N#CO 491.9
ΔH = 626.9 - 798.9 = -172.0 kJ/mol